Calculated geometry (isolated molecules, Å, at the energy minimum):

37
C11H16N2O6S2
C -1.771 0.602 1.619
O -1.534 -1.080 -0.093
C 0.680 -0.358 1.886
H -0.402 -1.800 1.190
H -2.598 -1.270 2.338
H 1.748 -1.776 -0.179
O 2.856 -2.358 -2.365
O -2.317 0.151 3.825
O 0.326 -1.727 1.827
H -2.050 1.502 -2.647
S 1.990 2.514 -2.479
O -1.956 1.034 -0.688
H 0.863 -2.084 -3.835
C 1.793 1.212 -1.327
H -0.532 0.719 4.619
H 2.907 1.892 -3.231
C -0.435 0.547 2.419
N 1.249 -1.151 -3.831
H -0.809 0.282 -2.247
N 1.674 -0.785 -0.337
H 1.496 -0.312 2.612
C 1.187 0.112 0.551
C -0.899 0.083 3.818
C -1.729 0.081 0.208
C -2.719 -0.197 2.519
C 2.042 -0.140 -1.490
O 3.526 -0.266 -3.574
H 1.459 -0.806 -4.757
H -0.025 1.555 2.473
C 1.253 1.367 -0.027
H -2.108 1.635 1.584
C -1.826 0.620 -2.059
H -0.572 -0.946 3.986
H -3.763 0.078 2.399
H 0.949 2.298 0.422
S 2.570 -1.047 -2.855
H -2.526 -0.182 -2.276
SMILES: COC(=O)[C@H]1COC[C@H]1[C@@H](O)c1cc(S)c(S(N)(=O)=O)[nH]1

37
C11H16N2O6S2
O 2.291 0.664 5.387
O -0.322 -1.925 0.273
H -0.023 -0.916 2.348
O -2.873 -0.832 -3.384
C -2.155 -0.957 -2.274
H 3.181 0.569 0.108
H -1.194 -1.749 -0.111
C 1.575 0.339 2.965
O 0.127 -0.491 4.870
C -0.265 0.182 -3.646
H -0.632 1.829 5.057
H 1.367 -1.587 -0.843
H 0.535 -0.298 -4.217
H 0.828 2.672 5.133
H -4.410 -2.140 -2.893
C 2.666 0.816 2.259
H 3.914 1.451 4.095
C 0.889 0.980 -1.883
O -2.636 -1.279 -1.208
H 1.851 0.512 -2.136
C -4.274 -1.116 -3.231
C -0.049 -0.036 -1.233
H -4.706 -0.971 -4.213
C -0.679 -0.721 -2.468
N 0.292 1.952 4.672
H -4.714 -0.436 -2.508
H 1.070 1.859 -1.273
C 0.617 -1.020 -0.278
O 0.214 1.381 -3.060
C 1.311 -0.321 0.855
N 0.760 -0.336 2.091
H -0.822 0.505 -0.683
S 4.004 1.801 2.806
H -1.083 0.428 -4.314
S 1.100 0.523 4.610
H -0.250 -1.720 -2.591
C 2.495 0.390 0.918
SMILES: COC(=O)[C@H]1COC[C@@H]1[C@H](O)c1cc(S)c(S(N)(=O)=O)[nH]1

38
C14H20O3Si
H 3.420 -4.971 -0.363
C -0.727 -3.130 -1.965
H -2.407 3.562 3.003
H -1.652 5.115 0.453
C 1.262 -0.390 -0.228
O -1.630 -2.243 -2.590
H 2.274 -0.774 -0.217
H -1.167 -3.553 -1.057
H -0.537 -3.937 -2.668
C -1.363 4.172 -0.015
O 2.740 -3.121 -1.017
C 1.433 -3.299 -0.757
H 1.137 2.935 2.872
H -2.322 0.999 -0.318
O 1.022 -4.077 0.066
Si -0.753 2.951 1.262
H 1.769 1.328 0.929
H -2.234 3.784 -0.546
H 3.469 -3.679 0.846
C -0.324 1.338 0.411
H 4.618 -3.656 -0.523
C 0.265 -1.100 -0.896
H 1.117 -2.179 -2.530
H -2.750 -0.615 -2.203
H -2.986 2.203 2.042
C 0.971 0.805 0.418
C -2.103 2.635 2.514
H -0.590 4.383 -0.754
C 0.568 -2.404 -1.615
C -2.129 -1.317 -1.649
H 1.570 3.822 1.408
H -1.765 1.941 3.285
C -1.305 0.618 -0.276
C 0.764 3.626 2.116
H -2.767 -1.839 -0.924
C 3.615 -3.915 -0.205
H 0.526 4.567 2.615
C -1.030 -0.583 -0.925
SMILES: COC(=O)[C@H]1COCc2cc([Si](C)(C)C)ccc21

44
C15H20N2O6S
C -3.028 1.996 0.223
H -0.562 -0.821 -1.778
C -2.718 1.967 2.742
H 0.990 -2.944 -0.099
C 1.608 -2.171 -0.568
S 4.083 -0.983 -0.655
H 3.195 -4.870 -3.610
H -0.908 1.795 3.881
C 2.995 -2.228 0.077
H -2.384 2.053 4.851
C 2.566 -3.989 -3.617
C -1.866 2.313 3.934
C 2.927 0.735 1.095
O -1.921 3.822 -0.776
H -0.571 1.458 -0.869
H 2.919 -2.059 1.151
O 1.689 0.258 -0.860
C -1.080 0.671 -0.311
N 2.827 0.944 2.229
O -3.972 3.424 -1.343
H -1.058 -1.476 -0.216
C -0.994 1.002 1.180
O 1.117 -1.925 -2.938
O 2.434 -3.599 -2.243
H 3.419 1.272 -0.875
H -0.002 1.312 1.501
H 3.029 -3.188 -4.187
H -1.274 0.115 1.762
H 3.476 -3.186 -0.096
C -2.581 0.769 -0.577
H 0.998 -0.701 0.822
N -2.966 3.193 -0.692
O -3.854 1.562 2.855
H -1.547 3.087 1.347
H -1.652 3.382 3.921
H -4.062 1.944 0.542
C 2.978 0.428 -0.351
H 1.591 -4.212 -4.041
C -2.047 2.120 1.391
C -0.490 -0.676 -0.702
H -2.850 0.835 -1.630
H -3.087 -0.102 -0.153
C 1.676 -2.509 -2.049
C 0.956 -0.820 -0.269
SMILES: COC(=O)[C@H]1CS[C@H](C#N)O[C@H]1C[C@H]1C[C@H]([N+](=O)[O-])[C@@H](C(C)=O)C1